Conformers, calculated (isolated molecules, atoms numbered as in the SMILES, hydrogens last, from a machine-learned potential, ±0.4 kJ/mol)

NN(/C(=C\CCO)C(F)(F)F)c1nnon1

conformer,shape,ΔE (kJ/mol)
1,H17-N1-N2-C3 99°; N1-N2-C3-C4 96°; C3-C4-C5-C6 -95°; C4-C5-C6-O7 74°; C5-C6-O7-H24 -54°,0.00
2,H17-N1-N2-C3 135°; N1-N2-C3-C4 -136°; C3-C4-C5-C6 141°; C4-C5-C6-O7 59°; C5-C6-O7-H24 69°,7.29
3,H17-N1-N2-C3 142°; N1-N2-C3-C4 -98°; C3-C4-C5-C6 101°; C4-C5-C6-O7 178°; C5-C6-O7-H24 179°,11.68
4,H17-N1-N2-C3 118°; N1-N2-C3-C4 80°; C3-C4-C5-C6 -102°; C4-C5-C6-O7 178°; C5-C6-O7-H24 69°,13.73

NN(C(=O)[C@H](O)F)c1nnc(CO)[nH]1

conformer,shape,ΔE (kJ/mol)
1,H15-N1-N2-C3 137°; N1-N2-C3-O4 179°; N2-C3-C5-O6 -166°; C3-C5-O6-H18 -26°; N1-N2-C8-N9 1°; hydrogen bond O6-H···O4 2.07 Å; hydrogen bond N14-H···O4 2.08 Å,0.00
2,H15-N1-N2-C3 136°; N1-N2-C3-O4 180°; N2-C3-C5-O6 -166°; C3-C5-O6-H18 -26°; N1-N2-C8-N9 2°; hydrogen bond O6-H···O4 2.07 Å; hydrogen bond N14-H···O4 2.08 Å,0.03
3,H15-N1-N2-C3 -109°; N1-N2-C3-O4 180°; N2-C3-C5-O6 -166°; C3-C5-O6-H18 -26°; N1-N2-C8-N9 2°; hydrogen bond O6-H···O4 2.07 Å; hydrogen bond N14-H···O4 2.08 Å,0.06
4,H15-N1-N2-C3 -44°; N1-N2-C3-O4 -6°; N2-C3-C5-O6 67°; C3-C5-O6-H18 -62°; N1-N2-C8-N9 156°; hydrogen bond O6-H···N9 1.77 Å,11.45
5,H15-N1-N2-C3 71°; N1-N2-C3-O4 -6°; N2-C3-C5-O6 68°; C3-C5-O6-H18 -61°; N1-N2-C8-N9 152°; hydrogen bond O6-H···N9 1.77 Å,12.97

NN(C(=O)C/C=N/OC(F)(F)F)c1[nH]nnc1C=O

conformer,shape,ΔE (kJ/mol)
1,H20-N1-N2-C3 -144°; N1-N2-C3-O4 -172°; N2-C3-C5-C6 -80°; C3-C5-C6-N7 7°; C6-N7-O8-C9 -178°; hydrogen bond N1-H···O19 1.90 Å; hydrogen bond N14-H···O4 2.01 Å,0.00
2,H20-N1-N2-C3 -108°; N1-N2-C3-O4 173°; N2-C3-C5-C6 -177°; C3-C5-C6-N7 -125°; C6-N7-O8-C9 179°; hydrogen bond N1-H···O19 1.91 Å; hydrogen bond N14-H···O4 2.04 Å,4.74
3,H20-N1-N2-C3 107°; N1-N2-C3-O4 -170°; N2-C3-C5-C6 66°; C3-C5-C6-N7 111°; C6-N7-O8-C9 179°; hydrogen bond N1-H···O19 1.90 Å; hydrogen bond N14-H···O4 2.02 Å,8.93
4,H20-N1-N2-C3 -103°; N1-N2-C3-O4 172°; N2-C3-C5-C6 95°; C3-C5-C6-N7 -118°; C6-N7-O8-C9 -179°; hydrogen bond N1-H···O19 1.90 Å; hydrogen bond N14-H···O4 2.01 Å,9.45

NN(C(=O)CS(=O)(=O)Nc1ncsn1)c1cccs1

conformer,shape,ΔE (kJ/mol)
1,H20-N1-N2-C3 137°; N1-N2-C3-O4 178°; N2-C3-C5-S6 88°; C3-C5-S6-O7 -48°; C5-S6-N9-C10 57°,0.00
2,H20-N1-N2-C3 -50°; N1-N2-C3-O4 171°; N2-C3-C5-S6 87°; C3-C5-S6-O7 -74°; C5-S6-N9-C10 -70°; hydrogen bond N1-H···O7 2.07 Å,4.75
3,H20-N1-N2-C3 -101°; N1-N2-C3-O4 177°; N2-C3-C5-S6 88°; C3-C5-S6-O7 -49°; C5-S6-N9-C10 56°,6.42